## Reaction enthalpies from bond strengths, calculated (isolated molecules, 298.15 K, bond dissociation enthalpies in kJ/mol, from a machine-learned potential, ±1.9 kJ/mol)

O=CC=CC=CCF + [H][H] (hydrogen) -> C=CC=CCF + C=O (formaldehyde)
Broken: C-C in O=CC=CC=CCF 414, H-H in [H][H] (hydrogen) 435
Formed: C-H in C=CC=CCF 468, C-H in C=O (formaldehyde) 368
ΔH = 849 - 836 = 13 kJ/mol